Computed deprotonation enthalpies of NCc1ccncc1 (isolated molecules, 298.15 K, from a machine-learned potential, ±0.02 eV)

| ion formed | atom | deprotonation enthalpy (eV) |
| --- | --- | --- |
| [NH-]Cc1ccncc1 | N | 16.675 |